## Computed conformers (isolated molecules, atoms numbered as in the SMILES, hydrogens last, from a machine-learned potential, ±0.1 kcal/mol)

### C[C@H](c1cccc(OC(F)(F)F)c1)[N+](=O)[O-]

conformer	shape	relative energy (kcal/mol)
1	C1-C2-C3-C4 -58°; C6-C7-O8-C9 -91°; C7-O8-C9-F10 60°; C1-C2-N14-O15 42°	0.00
2	C1-C2-C3-C4 125°; C6-C7-O8-C9 -170°; C7-O8-C9-F10 -66°; C1-C2-N14-O15 -135°	0.08
3	C1-C2-C3-C4 125°; C6-C7-O8-C9 0°; C7-O8-C9-F10 61°; C1-C2-N14-O15 -136°	0.20
4	C1-C2-C3-C4 -57°; C6-C7-O8-C9 -2°; C7-O8-C9-F10 -60°; C1-C2-N14-O15 41°	0.23
5	C1-C2-C3-C4 -57°; C6-C7-O8-C9 -175°; C7-O8-C9-F10 -63°; C1-C2-N14-O15 40°	0.30

### C[C@H](c1cccc(OCOC(F)(F)F)c1)[C@H]1CCO1

conformer	shape	relative energy (kcal/mol)
1	C1-C2-C3-C4 127°; C6-C7-O8-C9 168°; C7-O8-C9-O10 74°; O8-C9-O10-C11 85°; C9-O10-C11-F12 62°	0.00
2	C1-C2-C3-C4 124°; C6-C7-O8-C9 11°; C7-O8-C9-O10 -74°; O8-C9-O10-C11 -77°; C9-O10-C11-F12 -175°	0.16
3	C1-C2-C3-C4 -58°; C6-C7-O8-C9 -168°; C7-O8-C9-O10 -75°; O8-C9-O10-C11 -78°; C9-O10-C11-F12 65°	0.24
4	C1-C2-C3-C4 127°; C6-C7-O8-C9 -172°; C7-O8-C9-O10 -78°; O8-C9-O10-C11 165°; C9-O10-C11-F12 56°	0.83
5	C1-C2-C3-C4 -55°; C6-C7-O8-C9 8°; C7-O8-C9-O10 -78°; O8-C9-O10-C11 168°; C9-O10-C11-F12 -64°	1.27

### C[C@H](c1cccc(OCOC(F)(F)F)c1)[C@@H]1CCO1

conformer	shape	relative energy (kcal/mol)
1	C1-C2-C3-C4 -56°; C6-C7-O8-C9 -10°; C7-O8-C9-O10 73°; O8-C9-O10-C11 79°; C9-O10-C11-F12 -63°	0.00
2	C1-C2-C3-C4 146°; C6-C7-O8-C9 166°; C7-O8-C9-O10 75°; O8-C9-O10-C11 79°; C9-O10-C11-F12 -62°	0.99
3	C1-C2-C3-C4 152°; C6-C7-O8-C9 14°; C7-O8-C9-O10 -75°; O8-C9-O10-C11 -77°; C9-O10-C11-F12 -174°	1.02
4	C1-C2-C3-C4 -55°; C6-C7-O8-C9 8°; C7-O8-C9-O10 -79°; O8-C9-O10-C11 169°; C9-O10-C11-F12 -65°	1.05
5	C1-C2-C3-C4 -48°; C6-C7-O8-C9 12°; C7-O8-C9-O10 -73°; O8-C9-O10-C11 -76°; C9-O10-C11-F12 -174°	1.30

### C[C@H](c1cccc(P(C)C)c1)S(=O)(=O)N(CN)[C@]12CCC[C@@]1(Cl)C2

conformer	shape	relative energy (kcal/mol)
1	C1-C2-C3-C4 141°; C6-C7-P8-C9 -35°; C1-C2-S12-O13 -42°; C2-S12-N15-C16 93°; S12-N15-C16-N17 78°	0.00
2	C1-C2-C3-C4 -40°; C6-C7-P8-C9 -4°; C1-C2-S12-O13 -170°; C2-S12-N15-C16 102°; S12-N15-C16-N17 69°; hydrogen bond N17-H···O14 2.28 Å	0.69
3	C1-C2-C3-C4 -41°; C6-C7-P8-C9 132°; C1-C2-S12-O13 -170°; C2-S12-N15-C16 106°; S12-N15-C16-N17 75°	0.93
4	C1-C2-C3-C4 -54°; C6-C7-P8-C9 174°; C1-C2-S12-O13 -57°; C2-S12-N15-C16 -115°; S12-N15-C16-N17 74°	4.06
5	C1-C2-C3-C4 -50°; C6-C7-P8-C9 178°; C1-C2-S12-O13 -179°; C2-S12-N15-C16 -78°; S12-N15-C16-N17 136°	4.77

### C[C@H](c1cccc(P(C)C)c1)S(=O)(=O)N(CN)[C@@]12CCC[C@]1(Cl)C2

conformer	shape	relative energy (kcal/mol)
1	C1-C2-C3-C4 -21°; C6-C7-P8-C9 -169°; C1-C2-S12-O13 -178°; C2-S12-N15-C16 -97°; S12-N15-C16-N17 -77°	0.00
2	C1-C2-C3-C4 -63°; C6-C7-P8-C9 50°; C1-C2-S12-O13 59°; C2-S12-N15-C16 91°; S12-N15-C16-N17 -67°	0.72
3	C1-C2-C3-C4 133°; C6-C7-P8-C9 -179°; C1-C2-S12-O13 57°; C2-S12-N15-C16 98°; S12-N15-C16-N17 82°	1.90
4	C1-C2-C3-C4 138°; C6-C7-P8-C9 -44°; C1-C2-S12-O13 -173°; C2-S12-N15-C16 -83°; S12-N15-C16-N17 -79°; hydrogen bond N17-H···O13 2.29 Å	2.53
5	C1-C2-C3-C4 -65°; C6-C7-P8-C9 -173°; C1-C2-S12-O13 63°; C2-S12-N15-C16 83°; S12-N15-C16-N17 82°	3.16

### C[C@H](c1cccc2c(C(C)(C)C)ccnc12)C1CCCCC1

conformer	shape	relative energy (kcal/mol)
1	C1-C2-C3-C4 -27°; C7-C8-C9-C10 179°; C1-C2-C17-C18 59°; C2 on C17 equatorial	0.00
2	C1-C2-C3-C4 115°; C7-C8-C9-C10 62°; C1-C2-C17-C18 -60°; C2 on C17 equatorial	0.44
3	C1-C2-C3-C4 -45°; C7-C8-C9-C10 180°; C1-C2-C17-C18 -169°; C2 on C17 equatorial	0.62
4	C1-C2-C3-C4 -62°; C7-C8-C9-C10 63°; C1-C2-C17-C18 -180°; C2 on C17 axial	0.82